Isomers of C8H9NO2, calculated (gas phase, 298.15 K, from a machine-learned potential, ±0.9 kJ/mol):

| isomer | ΔH relative to the lowest isomer listed (kJ/mol) |
| --- | --- |
| COc1ccc(/C=N/O)cc1 | 0.0 |
| COc1ccc(/C=N\O)cc1 | 7.9 |